Computed molecules in contact (gas phase, best geometry found, against the relaxed molecules far apart, ±0.4 kJ/mol)

pair: energy gained on contact (kJ/mol); closest contact
CCCC(Cl)Cl with Oc1ccccc1 (phenol): 29.1; H···O 2.50 Å
[SiH3]CCCBr with CC=O (acetaldehyde): 15.7; H···H 2.59 Å
CC#CN(C)C with N (ammonia): 16.2; C···H 2.48 Å
N (ammonia) with NC(N)=O (urea): 34.8; N···H 2.05 Å